Conformers, computed (isolated molecules, atoms numbered as in the SMILES, hydrogens last, machine-learned potential, ±0.4 kJ/mol):

C#CC/C=C/S[C@H](C=C)CC(=O)O

conformer	shape	energy above the lowest (kJ/mol)
1	C2-C3-C4-C5 5°; C4-C5-S6-C7 140°; C5-S6-C7-C8 62°; S6-C7-C8-C9 -116°; S6-C7-C10-C11 -66°	0.0
2	C2-C3-C4-C5 -6°; C4-C5-S6-C7 -142°; C5-S6-C7-C8 -164°; S6-C7-C8-C9 -116°; S6-C7-C10-C11 -169°	4.0
3	C2-C3-C4-C5 3°; C4-C5-S6-C7 143°; C5-S6-C7-C8 -69°; S6-C7-C8-C9 112°; S6-C7-C10-C11 -62°	5.4
4	C2-C3-C4-C5 -125°; C4-C5-S6-C7 -136°; C5-S6-C7-C8 -161°; S6-C7-C8-C9 -117°; S6-C7-C10-C11 -168°	6.7
5	C2-C3-C4-C5 -119°; C4-C5-S6-C7 170°; C5-S6-C7-C8 -63°; S6-C7-C8-C9 122°; S6-C7-C10-C11 -167°	7.1

C#CC/C=C\S[C@H](C=C)CC(=O)O

conformer	shape	energy above the lowest (kJ/mol)
1	C2-C3-C4-C5 128°; C4-C5-S6-C7 -130°; C5-S6-C7-C8 -148°; S6-C7-C8-C9 -117°; S6-C7-C10-C11 -63°	0.0
2	C2-C3-C4-C5 -141°; C4-C5-S6-C7 147°; C5-S6-C7-C8 63°; S6-C7-C8-C9 -116°; S6-C7-C10-C11 -167°	1.3
3	C2-C3-C4-C5 112°; C4-C5-S6-C7 146°; C5-S6-C7-C8 63°; S6-C7-C8-C9 -115°; S6-C7-C10-C11 -173°	4.0
4	C2-C3-C4-C5 -142°; C4-C5-S6-C7 149°; C5-S6-C7-C8 -126°; S6-C7-C8-C9 -115°; S6-C7-C10-C11 -68°	5.0
5	C2-C3-C4-C5 -135°; C4-C5-S6-C7 130°; C5-S6-C7-C8 70°; S6-C7-C8-C9 115°; S6-C7-C10-C11 -57°	6.6

CC(=O)CCSCC1CCC1

conformer	shape	energy above the lowest (kJ/mol)
1	C1-C2-C4-C5 -178°; C2-C4-C5-S6 -179°; C4-C5-S6-C7 177°; C5-S6-C7-C8 71°; S6-C7-C8-C9 169°	0.0
2	C1-C2-C4-C5 -173°; C2-C4-C5-S6 177°; C4-C5-S6-C7 63°; C5-S6-C7-C8 57°; S6-C7-C8-C9 166°	0.2
3	C1-C2-C4-C5 -157°; C2-C4-C5-S6 70°; C4-C5-S6-C7 -111°; C5-S6-C7-C8 172°; S6-C7-C8-C9 -174°	0.8
4	C1-C2-C4-C5 -53°; C2-C4-C5-S6 -51°; C4-C5-S6-C7 -57°; C5-S6-C7-C8 -74°; S6-C7-C8-C9 76°	2.4
5	C1-C2-C4-C5 158°; C2-C4-C5-S6 -78°; C4-C5-S6-C7 88°; C5-S6-C7-C8 170°; S6-C7-C8-C9 171°	2.9

CP(C)[C@H](Cl)CC=O

conformer	shape	energy above the lowest (kJ/mol)
1	C1-P2-C4-Cl5 53°; P2-C4-C6-C7 -172°; C4-C6-C7-O8 -144°	0.0
2	C1-P2-C4-Cl5 45°; P2-C4-C6-C7 -76°; C4-C6-C7-O8 -15°	2.2
3	C1-P2-C4-Cl5 52°; P2-C4-C6-C7 -170°; C4-C6-C7-O8 107°	3.0
4	C1-P2-C4-Cl5 49°; P2-C4-C6-C7 66°; C4-C6-C7-O8 -127°	5.2
5	C1-P2-C4-Cl5 -67°; P2-C4-C6-C7 -177°; C4-C6-C7-O8 104°	6.0